**Conformers (computed, isolated molecules, atoms numbered as in the SMILES, hydrogens last, machine-learned potential, ±0.1 kcal/mol)**

C=CCc1ncccc1-c1ccc(F)cc1:

conformer	shape	ΔE (kcal/mol)
1	C1-C2-C3-C4 129°; C2-C3-C4-N5 72°; C8-C9-C10-C11 -124°	0.00
2	C1-C2-C3-C4 -115°; C2-C3-C4-N5 -94°; C8-C9-C10-C11 -115°	0.57
3	C1-C2-C3-C4 115°; C2-C3-C4-N5 91°; C8-C9-C10-C11 -68°	0.60
4	C1-C2-C3-C4 -4°; C2-C3-C4-N5 95°; C8-C9-C10-C11 -67°	1.23

O=C(Nc1ccc2cccnc2c1)c1ncc2c(n1)CCCC2:

conformer	shape	ΔE (kcal/mol)
1	O1-C2-N3-C4 -1°; C2-N3-C4-C5 2°; O1-C2-C14-N15 179°; hydrogen bond N3-H···N15 2.08 Å	0.00
2	O1-C2-N3-C4 0°; C2-N3-C4-C5 0°; O1-C2-C14-N15 -1°; hydrogen bond N3-H···N19 2.09 Å	0.16
3	O1-C2-N3-C4 1°; C2-N3-C4-C5 178°; O1-C2-C14-N15 179°; hydrogen bond N3-H···N15 2.09 Å	0.63
4	O1-C2-N3-C4 0°; C2-N3-C4-C5 -180°; O1-C2-C14-N15 0°; hydrogen bond N3-H···N19 2.10 Å	0.87

N#Cc1ccc(-c2cc(OC(F)(F)F)[nH]n2)cc1:

conformer	shape	ΔE (kcal/mol)
1	C5-C6-C7-C8 0°; C8-C9-O10-C11 0°; C9-O10-C11-F12 -180°	0.00
2	C5-C6-C7-C8 0°; C8-C9-O10-C11 180°; C9-O10-C11-F12 60°	1.91

C[C@@H]1CC[C@H]([C@@H](C)NO)[C@@H]2CCCC[C@H]2C1:

conformer	shape	ΔE (kcal/mol)
1	C4-C5-C6-C7 60°; C5-C6-N8-O9 180°; C6-N8-O9-H31 -125°; C5 on C10 equatorial; C16 on C15 equatorial	0.00
2	C4-C5-C6-C7 61°; C5-C6-N8-O9 -53°; C6-N8-O9-H31 -123°; C5 on C10 equatorial; C16 on C15 equatorial	0.03
3	C4-C5-C6-C7 180°; C5-C6-N8-O9 168°; C6-N8-O9-H31 -124°; C5 on C10 equatorial; C16 on C15 equatorial	1.81
4	C4-C5-C6-C7 -32°; C5-C6-N8-O9 -55°; C6-N8-O9-H31 -127°; C5 on C10 equatorial; C16 on C15 equatorial	1.92
5	C4-C5-C6-C7 57°; C5-C6-N8-O9 93°; C6-N8-O9-H31 -123°; C5 on C10 equatorial; C16 on C15 equatorial	2.20